# Computed conformers of CC[C@H]1OCC[C@@H]1C(=O)O (isolated molecules, atoms numbered as in the SMILES, hydrogens last, machine-learned potential, ±0.004 eV)

conformer,shape,energy above the lowest (eV)
1,C1-C2-C3-O4 63°; C6-C7-C8-O9 -15°; C7-C8-O10-H22 177°,0.000
2,C1-C2-C3-O4 -57°; C6-C7-C8-O9 -11°; C7-C8-O10-H22 177°,0.025
3,C1-C2-C3-O4 62°; C6-C7-C8-O9 -14°; C7-C8-O10-H22 177°,0.052
4,C1-C2-C3-O4 177°; C6-C7-C8-O9 -64°; C7-C8-O10-H22 -179°,0.054